## Bond dissociation enthalpies (calculated, gas phase, 298.15 K, some bonds left out, ±0.02 eV)

### NC(=O)c1cc2ncc3nn[nH]c3c2nn1

| bond | radicals formed | bond dissociation enthalpy (eV) |
| --- | --- | --- |
| C-H | NC(=O)c1[c]c2ncc3nn[nH]c3c2nn1 + [H] | 5.077 |
| N-H | NC(=O)c1cc2ncc3c(c2nn1)[N]N=N3 + [H] | 5.003 |
| C-H | NC(=O)c1cc2n[c]c3nn[nH]c3c2nn1 + [H] | 4.667 |
| C-N | [NH2] + O=[C]c1cc2ncc3nn[nH]c3c2nn1 | 4.591 |
| C-C | N[C]=O + [c]1cc2ncc3nn[nH]c3c2nn1 | 4.430 |

### COc1cncc(SC)c1

| bond | radicals formed | bond dissociation enthalpy (eV) |
| --- | --- | --- |
| C-H | COc1[c]c(SC)cnc1 + [H] | 4.864 |
| C-H | COc1cn[c]c(SC)c1 + [H] | 4.648 |
| C-H | COc1[c]ncc(SC)c1 + [H] | 4.610 |
| C-O | C[O] + CSc1c[c]cnc1 | 4.404 |
| C-H | [CH2]Oc1cncc(SC)c1 + [H] | 4.250 |
| C-H | [CH2]Sc1cncc(OC)c1 + [H] | 4.093 |
| C-S | COc1c[c]cnc1 + C[S] | 3.735 |
| C-S | COc1cncc([S])c1 + [CH3] | 2.907 |
| C-O | [CH3] + CSc1cncc([O])c1 | 2.804 |

### CC(=O)Nc1cc2ccc(F)cc2o1

| bond | radicals formed | bond dissociation enthalpy (eV) |
| --- | --- | --- |
| C-F | CC(=O)Nc1cc2cc[c]cc2o1 + [F] | 5.466 |
| C-H | CC(=O)Nc1[c]c2ccc(F)cc2o1 + [H] | 5.281 |
| C-N | CC([NH])=O + Fc1ccc2c[c]oc2c1 | 5.146 |
| C-H | CC(=O)Nc1cc2ccc(F)[c]c2o1 + [H] | 5.097 |
| C-H | CC(=O)Nc1cc2c[c]c(F)cc2o1 + [H] | 5.009 |
| C-H | CC(=O)Nc1cc2[c]cc(F)cc2o1 + [H] | 4.941 |
| C-H | [CH2]C(=O)Nc1cc2ccc(F)cc2o1 + [H] | 4.232 |
| C-C | [CH3] + O=[C]Nc1cc2ccc(F)cc2o1 | 3.895 |
| N-H | CC(=O)[N]c1cc2ccc(F)cc2o1 + [H] | 3.760 |
| C-N | C[C]=O + [NH]c1cc2ccc(F)cc2o1 | 3.108 |

### Oc1cncc(C2CC2)c1

| bond | radicals formed | bond dissociation enthalpy (eV) |
| --- | --- | --- |
| C-C | Oc1c[c]cnc1 + [CH]1CC1 | 4.909 |
| C-H | Oc1[c]c(C2CC2)cnc1 + [H] | 4.896 |
| C-O | [OH] + [c]1cncc(C2CC2)c1 | 4.821 |
| C-H | Oc1cncc(C2[CH]C2)c1 + [H] | 4.702 |
| C-H | Oc1cn[c]c(C2CC2)c1 + [H] | 4.676 |
| C-H | Oc1[c]ncc(C2CC2)c1 + [H] | 4.613 |
| C-H | Oc1cncc([C]2CC2)c1 + [H] | 4.258 |
| O-H | [O]c1cncc(C2CC2)c1 + [H] | 3.815 |

### C#CC1CCN(SC)C1

| bond | radicals formed | bond dissociation enthalpy (eV) |
| --- | --- | --- |
| C-H | [C]#CC1CCN(SC)C1 + [H] | 5.781 |
| C-C | [C]#C + CSN1C[CH]CC1 | 5.304 |
| C-H | C#CC1[CH]CN(SC)C1 + [H] | 4.271 |
| C-H | C#CC1CCN(S[CH2])C1 + [H] | 4.117 |
| C-H | C#CC1[CH]N(SC)CC1 + [H] | 3.948 |
| C-H | C#CC1C[CH]N(SC)C1 + [H] | 3.936 |
| C-H | C#C[C]1CCN(SC)C1 + [H] | 3.720 |
| N-S | C#CC1CC[N]C1 + C[S] | 2.540 |
| C-S | C#CC1CCN([S])C1 + [CH3] | 2.443 |

### COC(=O)c1ccc2cccc(C(=O)O)c2c1

| bond | radicals formed | bond dissociation enthalpy (eV) |
| --- | --- | --- |
| C-H | COC(=O)c1[c]cc2cccc(C(=O)O)c2c1 + [H] | 4.968 |
| C-H | COC(=O)c1c[c]c2cccc(C(=O)O)c2c1 + [H] | 4.915 |
| C-H | COC(=O)c1[c]c2c(C(=O)O)cccc2cc1 + [H] | 4.913 |
| C-H | COC(=O)c1ccc2c[c]cc(C(=O)O)c2c1 + [H] | 4.912 |
| C-H | COC(=O)c1ccc2cc[c]c(C(=O)O)c2c1 + [H] | 4.908 |
| C-H | COC(=O)c1ccc2[c]ccc(C(=O)O)c2c1 + [H] | 4.908 |
| O-H | COC(=O)c1ccc2cccc(C([O])=O)c2c1 + [H] | 4.704 |
| C-C | CO[C]=O + O=C(O)c1cccc2cc[c]cc12 | 4.662 |
| C-O | COC(=O)c1ccc2cccc([C]=O)c2c1 + [OH] | 4.657 |
| C-C | COC(=O)c1ccc2ccc[c]c2c1 + O=[C]O | 4.524 |
| C-O | C[O] + O=[C]c1ccc2cccc(C(=O)O)c2c1 | 4.358 |
| C-H | [CH2]OC(=O)c1ccc2cccc(C(=O)O)c2c1 + [H] | 4.300 |
| C-O | [CH3] + [O]C(=O)c1ccc2cccc(C(=O)O)c2c1 | 3.810 |

### CC(=O)c1nc2c(s1)OCN2

| bond | radicals formed | bond dissociation enthalpy (eV) |
| --- | --- | --- |
| C-C | C[C]=O + [c]1nc2c(s1)OCN2 | 4.376 |
| C-H | [CH2]C(=O)c1nc2c(s1)OCN2 + [H] | 4.162 |
| C-H | CC(=O)c1nc2c(s1)O[CH]N2 + [H] | 3.959 |
| C-C | [CH3] + O=[C]c1nc2c(s1)OCN2 | 3.807 |
| N-H | CC(=O)c1nc2c(s1)OC[N]2 + [H] | 3.238 |

### Fc1cc2cccc(Cc3ccccc3)c2[nH]1

| bond | radicals formed | bond dissociation enthalpy (eV) |
| --- | --- | --- |
| C-F | [F] + [c]1cc2cccc(Cc3ccccc3)c2[nH]1 | 5.630 |
| C-H | Fc1[c]c2cccc(Cc3ccccc3)c2[nH]1 + [H] | 5.271 |
| C-H | Fc1cc2[c]ccc(Cc3ccccc3)c2[nH]1 + [H] | 4.919 |
| C-H | Fc1cc2cc[c]c(Cc3ccccc3)c2[nH]1 + [H] | 4.905 |
| C-H | Fc1cc2cccc(Cc3cc[c]cc3)c2[nH]1 + [H] | 4.901 |
| C-H | Fc1cc2c[c]cc(Cc3ccccc3)c2[nH]1 + [H] | 4.898 |
| C-H | Fc1cc2cccc(Cc3c[c]ccc3)c2[nH]1 + [H] | 4.882 |
| C-H | Fc1cc2cccc(Cc3[c]cccc3)c2[nH]1 + [H] | 4.882 |
| C-C | Fc1cc2ccc[c]c2[nH]1 + [CH2]c1ccccc1 | 4.085 |
| C-C | [CH2]c1cccc2cc(F)[nH]c12 + [c]1ccccc1 | 3.986 |
| N-H | FC1=Cc2cccc(Cc3ccccc3)c2[N]1 + [H] | 3.765 |
| C-H | Fc1cc2cccc([CH]c3ccccc3)c2[nH]1 + [H] | 3.650 |